Reaction thermochemistry, computed (isolated molecules, 298.15 K, ±0.03 eV)

reaction: type, reaction enthalpy (eV), ΔG (eV)
- CN(C)CNS(=O)(=O)CBr + ClCl (chlorine) = CN(C)C(Cl)NS(=O)(=O)CBr + Cl (hydrogen chloride): chlorination of a saturated carbon, -1.453, -1.419
- CN(C)CNS(=O)(=O)CBr + ClCl (chlorine) = CN(C)CNS(=O)(=O)C(Cl)Br + Cl (hydrogen chloride): chlorination of a saturated carbon, -1.012, -0.968
- CN(C)CNS(=O)(=O)CBr + N (ammonia) = CN(C)CNS(=O)(=O)CN + Br (hydrogen bromide): exchange of bromine for amino, -0.098, -0.067
- CN(C)CNS(=O)(=O)CBr + Cl (hydrogen chloride) = CN(C)CNS(=O)(=O)CCl + Br (hydrogen bromide): exchange of bromine for chlorine, 0.049, 0.059
- CN(C)CNS(=O)(=O)CC(F)(F)F + ClCl (chlorine) = CN(C)C(Cl)NS(=O)(=O)CC(F)(F)F + Cl (hydrogen chloride): chlorination of a saturated carbon, -1.402, -1.376
- CN(C)CNS(=O)(=O)CC(F)(F)F + ClCl (chlorine) = CN(C)CNS(=O)(=O)C(Cl)C(F)(F)F + Cl (hydrogen chloride): chlorination of a saturated carbon, -0.833, -0.816
- CN(C)CNS(=O)(=O)CC(F)(F)F + C (methane) = CC(F)(F)F + CN(C)CNS(C)(=O)=O: exchange of groups with methane, -0.166, -0.269
- CN(C)CNS(=O)(=O)CC(F)(F)F + C (methane) = CCS(=O)(=O)NCN(C)C + FC(F)F (fluoroform): exchange of groups with methane, 0.124, 0.023